Reaction energies (calculated, gas phase, 298.15 K, from a machine-learned potential, ±3 kJ/mol)

| reaction | type | reaction enthalpy (kJ/mol) | Gibbs energy of reaction (kJ/mol) |
| --- | --- | --- | --- |
| CCC1COC(Br)C1 + ClCl ⇌ CCC1(Cl)COC(Br)C1 + Cl | chlorination of a saturated carbon | -127.3 | -122.1 |
| CCC1COC(Br)C1 ⇌ CCC1C=COC1 + Br | loss of hydrogen bromide | 76.1 | 30.9 |
| CCC1COC(Br)C1 + C ⇌ CC + CC1COC(Br)C1 | exchange of groups with methane | 11.8 | 7.4 |
| CCC1COC(Br)C1 + N ⇌ CCC1COC(N)C1 + Br | exchange of bromine for amino | 8.6 | 10.1 |
| CCC1COC(C#N)C1 + C ⇌ CC + CC1COC(C#N)C1 | exchange of groups with methane | 11.2 | 7.5 |
| CCC1COC(C#N)C1 + ClCl ⇌ CCC1COC(Cl)(C#N)C1 + Cl | chlorination of a saturated carbon | -123.4 | -120.1 |
| CCC1COC(C#N)C1 + O ⇌ CCC1COC(C(N)=O)C1 | addition of water to the C≡N bond | -94.7 | -46.6 |
| CCC1COC(C#N)C1 + C ⇌ C#N + CCC1COC(C)C1 | exchange of groups with methane | 21.8 | 20.0 |
| CCC1COC(C(=O)OC)C1 + C ⇌ CC + COC(=O)C1CC(C)CO1 | exchange of groups with methane | 11.4 | 7.1 |
| CCC1COC(C(=O)OC)C1 + ClCl ⇌ CCC1COC(Cl)(C(=O)OC)C1 + Cl | chlorination of a saturated carbon | -132.2 | -130.2 |
| CCC1COC(C(=O)OC)C1 + O ⇌ CCC1COC(C(=O)O)C1 + CO | hydrolysis of the C(=O)-O bond | 14.3 | 10.2 |
| CCC1COC(C(=O)OC)C1 + ClCl ⇌ COC(=O)C1CC(C(C)Cl)CO1 + Cl | chlorination of a saturated carbon | -133.1 | -129.0 |